**Electron affinities of radicals (calculated, gas phase, 298.15 K, machine-learned potential, ±0.6 kcal/mol)**

radical                           anion                              electron affinity (kcal/mol)
C=CCOC(=O)[C](O)C(C)(C)C          C=CCOC(=O)[C-](O)C(C)(C)C          30.0
CC(C)[C](C#N)NC(=O)c1ccccc1       CC(C)[C-](C#N)NC(=O)c1ccccc1       40.1
C=CCCC[CH]C(C)=O                  C=CCCC[CH-]C(C)=O                  41.5
C=Cc1cccc(C=C[CH]C(N)=O)c1        C=Cc1cccc(C=C[CH-]C(N)=O)c1        43.2
[CH2]C(=O)CCCCC=C                 C=CCCCCC([CH2-])=O                 45.4
C[CH]C(=O)c1cccc(OC(C)=O)c1       C[CH-]C(=O)c1cccc(OC(C)=O)c1       47.0
[S]C1CCCCC1                       [S-]C1CCCCC1                       48.0
[CH2]C(=O)Oc1cccc(C(=O)CC)c1      [CH2-]C(=O)Oc1cccc(C(=O)CC)c1      55.9
C=CCOC(=O)C([O])C(C)(C)C          C=CCOC(=O)C([O-])C(C)(C)C          57.3
CCC1=Nc2ccc(N(C)C)cc2[N]1         CCc1nc2ccc(N(C)C)cc2[n-]1          59.9
COC(O)(C[S])OC(F)(F)F             COC(O)(C[S-])OC(F)(F)F             68.0
C=Cc1cccc(C=CCC([NH])=O)c1        C=Cc1cccc(C=CCC([NH-])=O)c1        74.9
ClC1=CC(Cc2ccccc2)=N[N]1          Clc1cc(Cc2ccccc2)n[n-]1            75.3
CC(C)C(C#N)[N]C(=O)c1ccccc1       CC(C)C(C#N)[N-]C(=O)c1ccccc1       82.6
[O]C(=O)C1=NOCC1                  O=C([O-])C1=NOCC1                  89.6
[O]C(=O)OCc1ccc([N+](=O)[O-])cc1  O=C([O-])OCc1ccc([N+](=O)[O-])cc1  96.4
O=[N+]([O-])C1=N[N]C(Cl)=C1       O=[N+]([O-])c1cc(Cl)[n-]n1         98.3